Relaxed molecules: calculated positions (Å); atoms in the order of the SMILES, hydrogens last

atom x y z
N1 1.365 -2.925 -0.149
C2 0.444 -2.088 0.100
S3 -0.466 -2.080 1.624
C4 0.046 -1.082 -0.957
C5 0.046 0.334 -0.477
C6 -1.025 1.175 -0.342
C7 -0.670 2.452 0.176
C8 0.668 2.550 0.429
S9 1.496 1.103 0.038
H10 1.535 -3.550 0.636
H11 -1.025 -0.874 1.460
H12 -0.961 -1.324 -1.302
H13 0.735 -1.226 -1.788
H14 -2.030 0.888 -0.616
H15 -1.369 3.254 0.349
H16 1.211 3.395 0.818

SMILES: N=C(S)Cc1cccs1


atom x y z
C1 0.822 -0.021 4.395
C2 0.891 0.057 3.058
C3 -0.102 -0.540 2.197
C4 -0.092 -0.478 0.845
C5 0.948 0.182 0.128
C6 1.859 0.714 -0.465
C7 2.944 1.352 -1.201
C8 -1.214 -1.175 0.130
O9 -1.834 -2.068 0.676
C10 -1.579 -0.737 -1.222
C11 -1.250 0.334 -2.006
C12 -2.042 0.228 -3.183
C13 -2.786 -0.898 -3.027
O14 -2.526 -1.492 -1.847
H15 1.576 0.429 5.024
H16 0.007 -0.539 4.882
H17 1.713 0.580 2.585
H18 -0.919 -1.083 2.657
H19 2.598 1.691 -2.176
H20 3.764 0.655 -1.356
H21 3.326 2.214 -0.657
H22 -0.535 1.097 -1.762
H23 -2.056 0.892 -4.030
H24 -3.514 -1.389 -3.648

SMILES: C=C/C=C(\C#CC)C(=O)c1ccco1


atom x y z
C1 1.191 1.831 -0.550
C2 0.111 0.901 -0.057
O3 0.700 -0.237 0.572
S4 0.432 -0.501 2.133
C5 -0.940 -1.594 2.100
O6 0.038 0.734 2.724
O7 1.580 -1.202 2.578
S8 -0.964 0.283 -1.366
C9 0.103 -0.659 -2.406
O10 -1.433 1.430 -2.085
O11 -1.895 -0.620 -0.752
H12 1.715 2.240 0.312
H13 0.750 2.644 -1.122
H14 1.909 1.296 -1.168
H15 -0.577 1.405 0.623
H16 -0.644 -2.493 1.567
H17 -1.771 -1.107 1.602
H18 -1.171 -1.820 3.138
H19 -0.550 -1.120 -3.143
H20 0.601 -1.417 -1.808
H21 0.814 0.003 -2.892

SMILES: C[C@H](OS(C)(=O)=O)S(C)(=O)=O